## Calculated vibrations (gas phase, harmonic)

### C#C[C@H]1C[C@H](S(C)(=O)=O)CC[C@@H]1Cl, C9H13ClO2S

Vibrational wavenumbers, cm⁻¹: 36, 58, 86, 118, 177, 193, 199, 229, 244, 257, 295, 325, 364, 369, 389, 445, 479, 505, 516, 536, 632, 650, 659, 715, 768, 786, 813, 883, 922, 954, 966, 971, 976, 1053, 1059, 1095, 1110, 1138, 1170, 1188, 1218, 1241, 1263, 1299, 1323, 1337, 1342, 1352, 1364, 1372, 1388, 1391, 1407, 1461, 1464, 1485, 1495, 1501, 2175, 3037, 3040, 3058, 3063, 3064, 3068, 3084, 3099, 3111, 3119, 3167, 3180, 3462
Zero-point energy: 548.9 kJ/mol
Entropy at 298.15 K (vibrations below 60 cm^-1 counted as 60): 480.1 J/(mol K)
Rotational constants (GHz): 1.070, 0.420, 0.359

### C#C[C@H]1C[C@@H](S(C)(=O)=O)CC[C@H]1Cl, C9H13ClO2S

Vibrational wavenumbers, cm⁻¹: 39, 62, 96, 108, 168, 182, 197, 216, 236, 295, 302, 316, 353, 386, 408, 419, 483, 528, 533, 561, 592, 656, 664, 711, 738, 804, 848, 887, 927, 944, 963, 970, 981, 1055, 1068, 1092, 1098, 1148, 1161, 1175, 1220, 1252, 1266, 1306, 1312, 1326, 1341, 1354, 1360, 1371, 1384, 1391, 1399, 1462, 1464, 1485, 1493, 1507, 2180, 3012, 3023, 3031, 3059, 3064, 3067, 3105, 3114, 3121, 3126, 3168, 3182, 3463
Zero-point energy: 548.9 kJ/mol
Entropy at 298.15 K (vibrations below 60 cm^-1 counted as 60): 480.4 J/(mol K)
Rotational constants (GHz): 1.065, 0.398, 0.350

### CC(=O)OC(N)(N)[C@H]1Cc2cn[nH]c2[C@H](Cl)[C@]1(O)C(=O)O, C11H15ClN4O5

Vibrational wavenumbers, cm⁻¹: 16, 36, 60, 76, 85, 105, 109, 122, 128, 174, 193, 211, 224, 234, 266, 286, 322, 330, 338, 354, 370, 374, 394, 403, 474, 492, 502, 524, 534, 567, 594, 617, 657, 672, 687, 696, 729, 739, 754, 777, 819, 823, 846, 864, 870, 888, 923, 963, 966, 968, 993, 1006, 1042, 1066, 1076, 1078, 1096, 1128, 1147, 1194, 1205, 1215, 1226, 1242, 1245, 1265, 1285, 1296, 1314, 1349, 1369, 1374, 1402, 1404, 1417, 1424, 1461, 1474, 1484, 1486, 1502, 1549, 1660, 1663, 1668, 1778, 1849, 3063, 3064, 3069, 3098, 3106, 3139, 3184, 3249, 3373, 3499, 3509, 3579, 3601, 3632, 3678
Zero-point energy: 738.3 kJ/mol
Entropy at 298.15 K (vibrations below 60 cm^-1 counted as 60): 599.0 J/(mol K)
Rotational constants (GHz): 0.530, 0.224, 0.182

### CC(=O)OC(N)(N)[C@H]1Cc2cn[nH]c2[C@H](Cl)[C@@]1(O)C(=O)O, C11H15ClN4O5

Vibrational wavenumbers, cm⁻¹: 38, 42, 55, 61, 82, 109, 120, 126, 140, 171, 178, 219, 245, 247, 270, 299, 310, 325, 330, 342, 362, 374, 383, 429, 435, 467, 505, 513, 553, 563, 595, 601, 620, 639, 666, 687, 700, 711, 726, 743, 762, 773, 798, 816, 845, 870, 920, 939, 945, 960, 966, 1032, 1059, 1067, 1074, 1104, 1109, 1129, 1145, 1159, 1190, 1210, 1226, 1236, 1249, 1275, 1295, 1306, 1325, 1351, 1359, 1374, 1408, 1412, 1434, 1445, 1454, 1479, 1487, 1494, 1520, 1545, 1636, 1641, 1675, 1766, 1804, 3043, 3065, 3074, 3118, 3140, 3140, 3180, 3250, 3467, 3508, 3550, 3598, 3653, 3677, 3768
Zero-point energy: 737.4 kJ/mol
Entropy at 298.15 K (vibrations below 60 cm^-1 counted as 60): 602.2 J/(mol K)
Rotational constants (GHz): 0.448, 0.211, 0.195

### CC(=O)OC(N)(N)[C@H]1Cc2cn[nH]c2[C@@H](Cl)[C@]1(O)C(=O)O, C11H15ClN4O5

Vibrational wavenumbers, cm⁻¹: 42, 46, 61, 73, 86, 104, 124, 137, 163, 167, 189, 221, 241, 251, 272, 281, 289, 303, 327, 349, 368, 374, 390, 396, 437, 448, 490, 518, 521, 550, 581, 624, 632, 658, 673, 684, 689, 706, 740, 763, 776, 797, 818, 829, 860, 872, 912, 945, 960, 968, 971, 1016, 1034, 1044, 1071, 1072, 1103, 1127, 1166, 1189, 1206, 1230, 1232, 1245, 1255, 1280, 1296, 1302, 1313, 1337, 1360, 1381, 1387, 1408, 1411, 1420, 1436, 1457, 1477, 1479, 1487, 1551, 1635, 1641, 1651, 1788, 1828, 3052, 3064, 3080, 3112, 3125, 3140, 3182, 3249, 3512, 3529, 3545, 3609, 3641, 3675, 3750
Zero-point energy: 737.2 kJ/mol
Entropy at 298.15 K (vibrations below 60 cm^-1 counted as 60): 599.6 J/(mol K)
Rotational constants (GHz): 0.406, 0.260, 0.184

### CC(=O)OC(N)(N)[C@H]1Cc2cn[nH]c2[C@@H](Cl)[C@@]1(O)C(=O)O, C11H15ClN4O5

Vibrational wavenumbers, cm⁻¹: 36, 60, 64, 78, 101, 118, 128, 136, 150, 155, 175, 208, 220, 252, 277, 288, 307, 321, 327, 351, 362, 373, 405, 446, 472, 490, 511, 525, 548, 562, 573, 593, 611, 618, 628, 668, 671, 690, 750, 756, 790, 800, 823, 844, 852, 878, 923, 940, 969, 974, 1002, 1039, 1050, 1072, 1076, 1095, 1102, 1126, 1153, 1185, 1197, 1222, 1227, 1236, 1261, 1275, 1287, 1297, 1309, 1337, 1347, 1356, 1370, 1413, 1416, 1428, 1454, 1467, 1479, 1485, 1498, 1546, 1629, 1650, 1657, 1782, 1814, 3041, 3062, 3062, 3092, 3119, 3137, 3182, 3253, 3489, 3527, 3568, 3625, 3642, 3665, 3670
Zero-point energy: 737.3 kJ/mol
Entropy at 298.15 K (vibrations below 60 cm^-1 counted as 60): 595.8 J/(mol K)
Rotational constants (GHz): 0.504, 0.228, 0.199